## Bond dissociation enthalpy by substituent (calculated, gas phase, 298.15 K, machine-learned potential, ±1.9 kJ/mol)

{"substituent": "tert-butyl", "molecule": "CC(OO)C(C)(C)C", "product": "CC(O[O])C(C)(C)C + [H]", "bond_dissociation_enthalpy_kj_per_mol": 352}
{"substituent": "isopropyl", "molecule": "CC(C)C(C)OO", "product": "CC(C)C(C)O[O] + [H]", "bond_dissociation_enthalpy_kj_per_mol": 353}
{"substituent": "ethyl", "molecule": "CCC(C)OO", "product": "CCC(C)O[O] + [H]", "bond_dissociation_enthalpy_kj_per_mol": 353}
{"substituent": "amino", "molecule": "CC(N)OO", "product": "CC(N)O[O] + [H]", "bond_dissociation_enthalpy_kj_per_mol": 355}
{"substituent": "benzyl", "molecule": "CC(Cc1ccccc1)OO", "product": "CC(Cc1ccccc1)O[O] + [H]", "bond_dissociation_enthalpy_kj_per_mol": 355}
{"substituent": "cyclopropyl", "molecule": "CC(OO)C1CC1", "product": "CC(O[O])C1CC1 + [H]", "bond_dissociation_enthalpy_kj_per_mol": 355}
{"substituent": "trimethylsilyl", "molecule": "CC(OO)[Si](C)(C)C", "product": "CC(O[O])[Si](C)(C)C + [H]", "bond_dissociation_enthalpy_kj_per_mol": 356}
{"substituent": "silyl", "molecule": "CC([SiH3])OO", "product": "CC([SiH3])O[O] + [H]", "bond_dissociation_enthalpy_kj_per_mol": 356}
{"substituent": "dimethylphosphino", "molecule": "CC(OO)P(C)C", "product": "CC(O[O])P(C)C + [H]", "bond_dissociation_enthalpy_kj_per_mol": 357}
{"substituent": "hydroxymethyl", "molecule": "CC(CO)OO", "product": "CC(CO)O[O] + [H]", "bond_dissociation_enthalpy_kj_per_mol": 357}
{"substituent": "dihydroxyboryl", "molecule": "CC(OO)B(O)O", "product": "CC(O[O])B(O)O + [H]", "bond_dissociation_enthalpy_kj_per_mol": 359}
{"substituent": "dimethylamino", "molecule": "CC(OO)N(C)C", "product": "CC(O[O])N(C)C + [H]", "bond_dissociation_enthalpy_kj_per_mol": 359}
{"substituent": "isopropenyl", "molecule": "C=C(C)C(C)OO", "product": "C=C(C)C(C)O[O] + [H]", "bond_dissociation_enthalpy_kj_per_mol": 359}
{"substituent": "4-aminophenyl", "molecule": "CC(OO)c1ccc(N)cc1", "product": "CC(O[O])c1ccc(N)cc1 + [H]", "bond_dissociation_enthalpy_kj_per_mol": 361}
{"substituent": "2-furyl", "molecule": "CC(OO)c1ccco1", "product": "CC(O[O])c1ccco1 + [H]", "bond_dissociation_enthalpy_kj_per_mol": 361}
{"substituent": "propynyl", "molecule": "CC#CC(C)OO", "product": "CC#CC(C)O[O] + [H]", "bond_dissociation_enthalpy_kj_per_mol": 362}
{"substituent": "methoxymethyl", "molecule": "COCC(C)OO", "product": "COCC(C)O[O] + [H]", "bond_dissociation_enthalpy_kj_per_mol": 362}
{"substituent": "carboxymethyl", "molecule": "CC(CC(=O)O)OO", "product": "CC(CC(=O)O)O[O] + [H]", "bond_dissociation_enthalpy_kj_per_mol": 362}
{"substituent": "aminomethyl", "molecule": "CC(CN)OO", "product": "CC(CN)O[O] + [H]", "bond_dissociation_enthalpy_kj_per_mol": 362}
{"substituent": "4-methylphenyl", "molecule": "Cc1ccc(C(C)OO)cc1", "product": "Cc1ccc(C(C)O[O])cc1 + [H]", "bond_dissociation_enthalpy_kj_per_mol": 362}
{"substituent": "4-fluorophenyl", "molecule": "CC(OO)c1ccc(F)cc1", "product": "CC(O[O])c1ccc(F)cc1 + [H]", "bond_dissociation_enthalpy_kj_per_mol": 362}
{"substituent": "2-thienyl", "molecule": "CC(OO)c1cccs1", "product": "CC(O[O])c1cccs1 + [H]", "bond_dissociation_enthalpy_kj_per_mol": 362}
{"substituent": "cyanomethyl", "molecule": "CC(CC#N)OO", "product": "CC(CC#N)O[O] + [H]", "bond_dissociation_enthalpy_kj_per_mol": 363}
{"substituent": "4-chlorophenyl", "molecule": "CC(OO)c1ccc(Cl)cc1", "product": "CC(O[O])c1ccc(Cl)cc1 + [H]", "bond_dissociation_enthalpy_kj_per_mol": 363}
{"substituent": "4-(trifluoromethyl)phenyl", "molecule": "CC(OO)c1ccc(C(F)(F)F)cc1", "product": "CC(O[O])c1ccc(C(F)(F)F)cc1 + [H]", "bond_dissociation_enthalpy_kj_per_mol": 364}
{"substituent": "ethynyl", "molecule": "C#CC(C)OO", "product": "C#CC(C)O[O] + [H]", "bond_dissociation_enthalpy_kj_per_mol": 364}
{"substituent": "4-cyanophenyl", "molecule": "CC(OO)c1ccc(C#N)cc1", "product": "CC(O[O])c1ccc(C#N)cc1 + [H]", "bond_dissociation_enthalpy_kj_per_mol": 364}
{"substituent": "methylthio", "molecule": "CSC(C)OO", "product": "CSC(C)O[O] + [H]", "bond_dissociation_enthalpy_kj_per_mol": 364}
{"substituent": "acetamido", "molecule": "CC(=O)NC(C)OO", "product": "CC(=O)NC(C)O[O] + [H]", "bond_dissociation_enthalpy_kj_per_mol": 366}
{"substituent": "acetyl", "molecule": "CC(=O)C(C)OO", "product": "CC(=O)C(C)O[O] + [H]", "bond_dissociation_enthalpy_kj_per_mol": 366}
{"substituent": "carbamoyl", "molecule": "CC(OO)C(N)=O", "product": "CC(O[O])C(N)=O + [H]", "bond_dissociation_enthalpy_kj_per_mol": 366}
{"substituent": "formyl", "molecule": "CC(C=O)OO", "product": "CC(C=O)O[O] + [H]", "bond_dissociation_enthalpy_kj_per_mol": 367}
{"substituent": "trifluoromethyl", "molecule": "CC(OO)C(F)(F)F", "product": "CC(O[O])C(F)(F)F + [H]", "bond_dissociation_enthalpy_kj_per_mol": 369}
{"substituent": "cyano", "molecule": "CC(C#N)OO", "product": "CC(C#N)O[O] + [H]", "bond_dissociation_enthalpy_kj_per_mol": 371}
{"substituent": "methoxycarbonyl", "molecule": "COC(=O)C(C)OO", "product": "COC(=O)C(C)O[O] + [H]", "bond_dissociation_enthalpy_kj_per_mol": 376}
{"substituent": "acetoxy", "molecule": "CC(=O)OC(C)OO", "product": "CC(=O)OC(C)O[O] + [H]", "bond_dissociation_enthalpy_kj_per_mol": 377}
{"substituent": "carboxy", "molecule": "CC(OO)C(=O)O", "product": "CC(O[O])C(=O)O + [H]", "bond_dissociation_enthalpy_kj_per_mol": 377}
{"substituent": "methylsulfonyl", "molecule": "CC(OO)S(C)(=O)=O", "product": "CC(O[O])S(C)(=O)=O + [H]", "bond_dissociation_enthalpy_kj_per_mol": 379}
{"substituent": "fluoro", "molecule": "CC(F)OO", "product": "CC(F)O[O] + [H]", "bond_dissociation_enthalpy_kj_per_mol": 379}
{"substituent": "nitro", "molecule": "CC(OO)[N+](=O)[O-]", "product": "CC(O[O])[N+](=O)[O-] + [H]", "bond_dissociation_enthalpy_kj_per_mol": 390}